Reaction enthalpies from bond strengths (calculated, gas phase, 298.15 K, bond dissociation enthalpies in kJ/mol, machine-learned potential, ±2 kJ/mol)

OCc1nccc(C(F)(F)F)n1 + ammonia (N) → NCO + FC(F)(F)c1ccncn1: ΔH 41.8 kJ/mol
  broken: C-C in OCc1nccc(C(F)(F)F)n1 421.5, N-H in ammonia (N) 448.6
  formed: C-N in NCO 368.7, C-H in FC(F)(F)c1ccncn1 459.6

OCc1ncccn1 + hydrogen peroxide (OO) → Oc1ncccn1 + OCO: ΔH -278.1 kJ/mol
  broken: C-C in OCc1ncccn1 418.9, O-O in hydrogen peroxide (OO) 209.5
  formed: C-O in Oc1ncccn1 493.7, C-O in OCO 412.8